**Calculated bonds broken and formed (isolated molecules, 298.15 K, bond dissociation enthalpies in kJ/mol, ±1.9 kJ/mol)**

COC(=O)CCl + hydrogen bromide (Br) -> O=C(Br)CCl + methanol (CO); broken C-O in COC(=O)CCl 412.5, Br-H in hydrogen bromide (Br) 364.7; formed C-Br in O=C(Br)CCl 283.0, O-H in methanol (CO) 438.1; ΔH 777.2 - 721.1 = 56.1 kJ/mol

ClN1CCOCC1 + ammonia (N) -> NC1CN(Cl)CCO1 + hydrogen ([H][H]); broken C-H in ClN1CCOCC1 407.0, N-H in ammonia (N) 448.6; formed C-N in NC1CN(Cl)CCO1 380.6, H-H in hydrogen ([H][H]) 435.4; ΔH 855.6 - 816.0 = 39.6 kJ/mol